Computed reaction enthalpies from bond strengths (isolated molecules, 298.15 K, bond dissociation enthalpies in kJ/mol, ±2 kJ/mol):

CC(C)OC(=O)C[SiH3] + CCl → C[SiH3] + CC(C)OC(=O)CCl
Broken: Si-C in CC(C)OC(=O)C[SiH3] 351.6, C-Cl in CCl 349.7
Formed: Si-C in C[SiH3] 371.7, C-Cl in CC(C)OC(=O)CCl 320.2
ΔH = 701.3 - 691.9 = 9.4 kJ/mol